**Molecules in contact (calculated, isolated molecules, best geometry found, against the relaxed molecules far apart, ±0.4 kJ/mol)**

pair: interaction energy (kJ/mol) | closest contact
- CP(C)/C=C/N with CN: -26 | H···N 2.08 Å